Computed bonds broken and formed (isolated molecules, 298.15 K, bond dissociation enthalpies in kJ/mol, machine-learned potential, ±2 kJ/mol):

C#CC(N)CC(C)=O + C → C#CC(C)CC(C)=O + N
Broken: C-N in C#CC(N)CC(C)=O 316.6, C-H in C 438.0
Formed: C-C in C#CC(C)CC(C)=O 330.0, N-H in N 448.6
ΔH = 754.6 - 778.6 = -24.0 kJ/mol

FC(F)C1NC1C(F)F + [H][H] → FCF + FC(F)C1CN1
Broken: C-C in FC(F)C1NC1C(F)F 416.4, H-H in [H][H] 435.4
Formed: C-H in FCF 425.1, C-H in FC(F)C1CN1 439.5
ΔH = 851.8 - 864.6 = -12.8 kJ/mol